**Computed deprotonation enthalpy by substituent (isolated molecules, 298.15 K, ±0.6 kcal/mol)**

substituent: molecule | product | deprotonation enthalpy (kcal/mol)
benzyl: [N-]=[N+]=NCC(=O)NCCc1ccccc1 | [N-]=[N+]=NCC(=O)[N-]CCc1ccccc1 | 347.9
mercapto: [N-]=[N+]=NCC(=O)NCS | [N-]=[N+]=NCC(=O)[N-]CS | 343.0
H: CNC(=O)CN=[N+]=[N-] | C[N-]C(=O)CN=[N+]=[N-] | 352.3
formyl: [N-]=[N+]=NCC(=O)NCC=O | [N-]=[N+]=NCC(=O)[N-]CC=O | 343.0
phenyl: [N-]=[N+]=NCC(=O)NCc1ccccc1 | [N-]=[N+]=NCC(=O)[N-]Cc1ccccc1 | 346.4
acetoxy: CC(=O)OCNC(=O)CN=[N+]=[N-] | CC(=O)OC[N-]C(=O)CN=[N+]=[N-] | 345.0
methyl: CCNC(=O)CN=[N+]=[N-] | CC[N-]C(=O)CN=[N+]=[N-] | 351.2
vinyl: C=CCNC(=O)CN=[N+]=[N-] | C=CC[N-]C(=O)CN=[N+]=[N-] | 349.1